Enthalpies of homolysis (calculated, isolated molecules, 298.15 K, from a machine-learned potential, ±0.5 kcal/mol):

CC(=O)NCSSCC(C)(C)C

bond	radicals formed	enthalpy of homolysis (kcal/mol)
C-C	methyl radical ([CH3]) + CC(C)(C)CSSCN[C]=O	90.1
C-N	acetyl radical (C[C]=O) + CC(C)(C)CSSC[NH]	97.5
C-N	CC([NH])=O + [CH2]SSCC(C)(C)C	92.3
C-S	[CH2]NC(C)=O + CC(C)(C)CS[S]	55.0
S-S	CC(=O)NC[S] + CC(C)(C)C[S]	67.7
C-S	CC(=O)NCS[S] + [CH2]C(C)(C)C	61.8
C-C	[CH2]SSCNC(C)=O + tert-butyl radical (C[C](C)C)	83.0
C-C	C[C](C)CSSCNC(C)=O + methyl radical ([CH3])	86.7
C-H	[CH2]C(=O)NCSSCC(C)(C)C + hydrogen atom ([H])	100.1
N-H	CC(=O)[N]CSSCC(C)(C)C + hydrogen atom ([H])	106.8
C-H	CC(=O)N[CH]SSCC(C)(C)C + hydrogen atom ([H])	91.1
C-H	CC(=O)NCSS[CH]C(C)(C)C + hydrogen atom ([H])	96.0
C-H	[CH2]C(C)(C)CSSCNC(C)=O + hydrogen atom ([H])	101.8

[N-]=[N+]=CCCBr

bond	radicals formed	enthalpy of homolysis (kcal/mol)
C-C	[CH]=[N+]=[N-] + [CH2]CBr	83.7
C-C	[CH2]C=[N+]=[N-] + [CH2]Br	71.5
C-Br	[CH2]CC=[N+]=[N-] + bromine atom ([Br])	71.5
C-H	[N-]=[N+]=[C]CCBr + hydrogen atom ([H])	96.6
C-H	[N-]=[N+]=C[CH]CBr + hydrogen atom ([H])	80.4
C-H	[N-]=[N+]=CC[CH]Br + hydrogen atom ([H])	99.2

Cc1ccc2c(C)c[nH]c2c1

bond	radicals formed	enthalpy of homolysis (kcal/mol)
C-C	methyl radical ([CH3]) + Cc1c[nH]c2c[c]ccc12	102.9
C-C	Cc1ccc2[c]c[nH]c2c1 + methyl radical ([CH3])	110.3
C-H	[CH2]c1ccc2c(C)c[nH]c2c1 + hydrogen atom ([H])	88.4
C-H	Cc1[c]cc2c(C)c[nH]c2c1 + hydrogen atom ([H])	112.7
C-H	Cc1c[c]c2c(C)c[nH]c2c1 + hydrogen atom ([H])	112.7
C-H	[CH2]c1c[nH]c2cc(C)ccc12 + hydrogen atom ([H])	88.9
C-H	Cc1ccc2c(C)[c][nH]c2c1 + hydrogen atom ([H])	119.0
N-H	CC1=C[N]c2cc(C)ccc21 + hydrogen atom ([H])	89.1
C-H	Cc1[c]c2[nH]cc(C)c2cc1 + hydrogen atom ([H])	113.3

CN(C=C[SiH3])CN

bond	radicals formed	enthalpy of homolysis (kcal/mol)
C-N	methyl radical ([CH3]) + NC[N]C=C[SiH3]	71.5
C-N	C[N]CN + [CH]=C[SiH3]	96.6
C-Si	[CH]=CN(C)CN + [SiH3]	101.4
C-N	C[N]C=C[SiH3] + [CH2]N	67.6
C-N	[CH2]N(C)C=C[SiH3] + amino radical ([NH2])	79.9
C-H	[CH2]N(C=C[SiH3])CN + hydrogen atom ([H])	91.5
C-H	CN([C]=C[SiH3])CN + hydrogen atom ([H])	107.0
C-H	CN(C=[C][SiH3])CN + hydrogen atom ([H])	105.7
Si-H	CN(C=C[SiH2])CN + hydrogen atom ([H])	89.7
C-H	CN([CH]N)C=C[SiH3] + hydrogen atom ([H])	92.0
N-H	CN(C=C[SiH3])C[NH] + hydrogen atom ([H])	101.8